# Geometry and vibrations, calculated (gas phase, Å, at the energy minimum)

## C1Nc2[nH]nnc21, C3H4N4

11
C1Nc2[nH]nnc21 C3H4N4
N 1.993 -0.961 -0.567
C -0.838 0.446 1.169
N 1.042 -0.377 -1.382
H -1.992 0.545 -0.644
C 0.332 -0.387 0.646
H -1.663 -0.094 1.626
H -0.569 1.321 1.752
C -0.008 -0.052 -0.613
N -1.088 0.838 -0.291
H 1.203 -0.372 -2.372
N 1.588 -0.908 0.675

Harmonic vibrations (cm^-1): 170, 305, 453, 493, 669, 692, 714, 763, 870, 883, 926, 1008, 1039, 1114, 1135, 1186, 1244, 1318, 1338, 1394, 1482, 1518, 1606, 3092, 3163, 3513, 3683
Zero-point energy: 214 kJ/mol
Entropy at 298.15 K (vibrations below 60 cm^-1 counted as 60): 307.0 J/(mol K)
Rotational constants (GHz): 7.143, 2.947, 2.135

## C1Nc2nnsc2N1, C3H4N4S

12
C1Nc2nnsc2N1 C3H4N4S
H -1.243 -1.138 1.754
C -0.675 -0.982 0.842
C 0.831 0.462 -0.029
N 0.608 -0.310 1.126
C -0.343 0.627 -0.717
H -2.083 -0.453 -0.628
N 1.608 1.855 -1.532
H 1.352 -0.956 1.346
S -0.043 1.715 -1.962
H -0.520 -1.941 0.329
N 1.888 1.145 -0.480
N -1.380 -0.024 -0.047

Harmonic vibrations (cm^-1): 165, 240, 279, 398, 496, 530, 554, 619, 638, 693, 715, 866, 902, 977, 1049, 1103, 1124, 1221, 1224, 1296, 1324, 1388, 1451, 1507, 1537, 1552, 2953, 3117, 3574, 3586
Zero-point energy: 222 kJ/mol
Entropy at 298.15 K (vibrations below 60 cm^-1 counted as 60): 331.8 J/(mol K)
Rotational constants (GHz): 4.011, 1.727, 1.227

## C1O[C@@H]2CC[C@@H]2O1, C5H8O2

15
C1O[C@@H]2CC[C@@H]2O1 C5H8O2
C 0.804 0.550 -0.457
O -1.529 0.752 -0.300
C -0.372 0.875 0.504
C -0.011 -0.360 1.361
O 0.180 0.275 -1.697
H 0.281 -0.118 2.380
H -1.786 0.128 -2.227
C 1.167 -0.681 0.404
H -1.200 -1.128 -1.082
H 2.153 -0.621 0.858
C -1.145 -0.072 -1.374
H -0.804 -1.105 1.390
H 1.086 -1.621 -0.138
H -0.406 1.837 1.004
H 1.581 1.289 -0.625

Harmonic vibrations (cm^-1): 94, 256, 382, 452, 640, 719, 735, 762, 858, 904, 909, 963, 981, 1020, 1042, 1104, 1145, 1146, 1198, 1212, 1228, 1244, 1262, 1279, 1288, 1347, 1354, 1420, 1470, 1489, 1550, 2984, 3075, 3080, 3122, 3132, 3134, 3144, 3148
Zero-point energy: 337 kJ/mol
Entropy at 298.15 K (vibrations below 60 cm^-1 counted as 60): 317.7 J/(mol K)
Rotational constants (GHz): 4.645, 3.186, 2.424

## C1O[C@H]2SCC[C@@H]2O1, C5H8O2S

16
C1O[C@H]2SCC[C@@H]2O1 C5H8O2S
C -0.716 -0.953 -0.890
H -1.426 -1.756 -0.706
C -0.397 1.624 1.648
C 0.743 0.758 -0.083
H -0.768 2.646 1.612
H 0.786 -1.636 -2.342
O 0.921 1.549 1.066
S 2.012 -0.401 -0.631
H 0.827 -2.503 -0.805
H -1.104 -0.313 -1.681
H -0.017 -0.802 1.120
O -1.276 0.808 0.884
C 0.673 -1.531 -1.268
H 0.447 1.388 -0.926
C -0.386 -0.139 0.327
H -0.320 1.261 2.674

Harmonic vibrations (cm^-1): 85, 98, 232, 321, 370, 467, 487, 601, 672, 719, 822, 859, 926, 951, 969, 1033, 1042, 1075, 1131, 1152, 1162, 1189, 1205, 1234, 1262, 1287, 1316, 1350, 1386, 1414, 1442, 1494, 1516, 1548, 2995, 3026, 3045, 3073, 3086, 3120, 3128, 3146
Zero-point energy: 344 kJ/mol
Entropy at 298.15 K (vibrations below 60 cm^-1 counted as 60): 353.0 J/(mol K)
Rotational constants (GHz): 3.290, 1.621, 1.152

## C1C[C@H]2CC[C@H]3OCOC[C@H]3[C@H]2O1, C10H16O3

29
C1C[C@H]2CC[C@H]3OCOC[C@H]3[C@H]2O1 C10H16O3
C -0.136 1.246 0.430
C -2.815 0.495 0.525
C -1.052 1.516 1.623
C 0.892 0.153 0.695
H -0.892 0.342 -2.826
H 0.547 -2.931 0.688
C 1.609 -0.388 -0.539
H -3.592 -0.249 0.662
C 1.163 -2.112 1.059
H 0.458 1.358 -2.328
H 2.404 -2.419 -0.726
H 1.616 -2.421 2.002
H 1.639 0.567 1.391
C 0.617 -0.684 -1.658
H -0.503 1.465 2.561
O 0.301 -0.996 1.283
O -2.098 0.567 1.719
C 2.220 -1.664 0.037
H 1.156 -1.044 -2.536
H 3.165 -1.445 0.533
H -1.483 1.991 -1.056
C -0.204 0.548 -2.007
C -1.003 1.031 -0.814
H -1.485 2.521 1.522
H 0.444 2.159 0.253
H 2.371 0.312 -0.889
H -3.251 1.481 0.296
H -0.059 -1.481 -1.341
O -2.030 0.082 -0.558

Harmonic vibrations (cm^-1): 51, 104, 109, 178, 219, 248, 299, 337, 356, 393, 426, 468, 532, 584, 668, 693, 716, 797, 816, 840, 854, 900, 916, 931, 951, 968, 993, 997, 1022, 1048, 1063, 1070, 1085, 1106, 1116, 1142, 1159, 1196, 1205, 1218, 1232, 1235, 1252, 1285, 1296, 1298, 1323, 1334, 1349, 1356, 1364, 1381, 1390, 1392, 1401, 1407, 1412, 1434, 1444, 1480, 1492, 1498, 1501, 1517, 1538, 2931, 2933, 2953, 2975, 3018, 3030, 3037, 3044, 3048, 3063, 3080, 3089, 3095, 3108, 3113, 3151
Zero-point energy: 676 kJ/mol
Entropy at 298.15 K (vibrations below 60 cm^-1 counted as 60): 420.5 J/(mol K)
Rotational constants (GHz): 1.365, 0.766, 0.624

## C1C[C@H]2CC[C@H]3OCOC[C@H]3[C@@H]2O1, C10H16O3

29
C1C[C@H]2CC[C@H]3OCOC[C@H]3[C@@H]2O1 C10H16O3
H -1.028 3.353 1.555
C -0.522 0.542 0.342
H -1.770 -0.746 -2.620
H -2.632 0.101 -1.313
C -1.797 -0.557 -1.539
H 2.640 -1.429 -0.652
H 1.536 -0.823 1.491
H 0.342 1.030 2.906
C -1.017 2.281 1.743
H 1.118 1.848 0.084
H 2.388 0.204 -1.259
O 0.228 -2.193 -0.544
C 0.815 1.080 0.805
H 0.773 -1.232 -2.274
O -2.040 -1.779 -0.855
H -0.242 0.907 -1.735
C 0.633 -0.997 -1.210
H -0.866 -2.850 -2.143
H -0.815 -0.294 0.992
H 1.061 2.564 2.407
C 1.849 -0.027 0.812
O -1.415 1.629 0.526
C -0.479 0.059 -1.087
C -0.983 -2.667 -1.064
H -1.221 -3.585 -0.538
H -1.740 2.057 2.529
H 2.821 0.333 1.153
C 1.966 -0.572 -0.614
C 0.393 1.763 2.099

Harmonic vibrations (cm^-1): 72, 110, 125, 168, 216, 275, 300, 349, 366, 396, 439, 485, 500, 559, 583, 678, 692, 760, 833, 842, 869, 893, 920, 930, 951, 955, 995, 1010, 1021, 1071, 1079, 1089, 1108, 1115, 1144, 1150, 1159, 1178, 1203, 1211, 1223, 1242, 1257, 1272, 1296, 1308, 1311, 1330, 1345, 1348, 1367, 1377, 1383, 1390, 1393, 1402, 1416, 1441, 1451, 1478, 1499, 1503, 1504, 1520, 1534, 2946, 2971, 2987, 2989, 3007, 3035, 3041, 3042, 3044, 3057, 3087, 3091, 3095, 3117, 3128, 3151
Zero-point energy: 677 kJ/mol
Entropy at 298.15 K (vibrations below 60 cm^-1 counted as 60): 418.5 J/(mol K)
Rotational constants (GHz): 1.337, 0.722, 0.543